## Conformers of NC(=O)C(=O)/C=C\[C@H](O)c1ccco1, computed (isolated molecules, atoms numbered as in the SMILES, hydrogens last, machine-learned potential, ±0.004 eV)

conformer: shape | energy above the lowest (eV)
1: H15-N1-C2-O3 -2°; N1-C2-C4-O5 -3°; C2-C4-C6-C7 -167°; C6-C7-C8-O9 -69°; C7-C8-O9-H20 74°; hydrogen bond O9-H···O5 1.98 Å | 0.000
2: H15-N1-C2-O3 -180°; N1-C2-C4-O5 0°; C2-C4-C6-C7 176°; C6-C7-C8-O9 -160°; C7-C8-O9-H20 -175° | 0.023
3: H15-N1-C2-O3 180°; N1-C2-C4-O5 2°; C2-C4-C6-C7 175°; C6-C7-C8-O9 -150°; C7-C8-O9-H20 -82° | 0.024
4: H15-N1-C2-O3 2°; N1-C2-C4-O5 2°; C2-C4-C6-C7 175°; C6-C7-C8-O9 -153°; C7-C8-O9-H20 -173° | 0.025
5: H15-N1-C2-O3 -1°; N1-C2-C4-O5 -1°; C2-C4-C6-C7 177°; C6-C7-C8-O9 38°; C7-C8-O9-H20 -56°; hydrogen bond O9-H···O5 1.79 Å | 0.040